Bond lengths and angles of COc1cccc2cc(O)[nH]c12, computed (isolated molecules, atoms numbered as in the SMILES, hydrogens last):

| bond | length (Å) |
| --- | --- |
| C1-O2 | 1.415 |
| O2-C3 | 1.363 |
| C3:C4 | 1.385 |
| C4:C5 | 1.409 |
| C5:C6 | 1.381 |
| C6:C7 | 1.403 |
| C7:C8 | 1.438 |
| C8:C9 | 1.367 |
| C9-O10 | 1.351 |
| C9:N11 | 1.365 |
| N11:C12 | 1.377 |
| C12:C3 | 1.393 |
| C12:C7 | 1.404 |
| C1-H13 | 1.085 |
| C1-H14 | 1.091 |
| C1-H15 | 1.091 |
| C4-H16 | 1.079 |
| C5-H17 | 1.081 |
| C6-H18 | 1.081 |
| C8-H19 | 1.076 |
| O10-H20 | 0.959 |
| N11-H21 | 1.002 |

| angle | value (degrees) |
| --- | --- |
| C1-O2-C3 | 116.2 |
| O2-C3-C4 | 126.5 |
| O2-C3-C12 | 115.8 |
| C4-C3-C12 | 117.7 |
| C3-C4-C5 | 120.0 |
| C4-C5-C6 | 122.2 |
| C5-C6-C7 | 118.4 |
| C6-C7-C8 | 134.4 |
| C6-C7-C12 | 118.8 |
| C8-C7-C12 | 106.7 |
| C7-C8-C9 | 106.0 |
| C8-C9-O10 | 132.5 |
| C8-C9-N11 | 111.0 |
| O10-C9-N11 | 116.5 |